Bond lengths and angles (calculated, gas phase, atoms numbered as in the SMILES, hydrogens last)

C=CNC(=O)N1C[C@H](C(=O)OC)[C@H](C(F)F)[C@H]1C

| bond | length (Å) |
| --- | --- |
| C1=C2 | 1.333 |
| C2-N3 | 1.391 |
| N3-C4 | 1.376 |
| C4=O5 | 1.219 |
| C4-N6 | 1.377 |
| N6-C7 | 1.455 |
| C7-C8 | 1.534 |
| C8-C9 | 1.509 |
| C9=O10 | 1.208 |
| C9-O11 | 1.334 |
| O11-C12 | 1.435 |
| C8-C13 | 1.531 |
| C13-C14 | 1.506 |
| C14-F15 | 1.362 |
| C14-F16 | 1.363 |
| C13-C17 | 1.544 |
| C17-C18 | 1.521 |
| C17-N6 | 1.470 |
| C1-H19 | 1.077 |
| C1-H20 | 1.082 |
| C2-H21 | 1.079 |
| N3-H22 | 1.003 |
| C7-H23 | 1.091 |
| C7-H24 | 1.086 |
| C8-H25 | 1.087 |
| C12-H26 | 1.086 |
| C12-H27 | 1.083 |
| C12-H28 | 1.086 |
| C13-H29 | 1.093 |
| C14-H30 | 1.086 |
| C17-H31 | 1.093 |
| C18-H32 | 1.090 |
| C18-H33 | 1.089 |
| C18-H34 | 1.090 |

| angle | value (degrees) |
| --- | --- |
| C1-C2-N3 | 123.9 |
| C2-N3-C4 | 121.6 |
| N3-C4-O5 | 122.3 |
| N3-C4-N6 | 114.8 |
| O5-C4-N6 | 122.9 |
| C4-N6-C7 | 117.7 |
| C4-N6-C17 | 123.4 |
| C7-N6-C17 | 110.9 |
| N6-C7-C8 | 103.1 |
| C7-C8-C9 | 107.9 |
| C7-C8-C13 | 100.7 |
| C9-C8-C13 | 113.5 |
| C8-C9-O10 | 125.0 |
| C8-C9-O11 | 111.1 |

C=CNC(=O)N1C[C@H](C(=O)OC)[C@H](C(F)F)[C@@H]1C

| bond | length (Å) |
| --- | --- |
| C1=C2 | 1.333 |
| C2-N3 | 1.391 |
| N3-C4 | 1.380 |
| C4=O5 | 1.218 |
| C4-N6 | 1.371 |
| N6-C7 | 1.457 |
| C7-C8 | 1.530 |
| C8-C9 | 1.515 |
| C9=O10 | 1.204 |
| C9-O11 | 1.341 |
| O11-C12 | 1.435 |
| C8-C13 | 1.532 |
| C13-C14 | 1.507 |
| C14-F15 | 1.364 |
| C14-F16 | 1.363 |
| C13-C17 | 1.541 |
| C17-C18 | 1.521 |
| C17-N6 | 1.472 |
| C1-H19 | 1.081 |
| C1-H20 | 1.077 |
| C2-H21 | 1.079 |
| N3-H22 | 1.003 |
| C7-H23 | 1.089 |
| C7-H24 | 1.095 |
| C8-H25 | 1.090 |
| C12-H26 | 1.087 |
| C12-H27 | 1.083 |
| C12-H28 | 1.086 |
| C13-H29 | 1.093 |
| C14-H30 | 1.083 |
| C17-H31 | 1.090 |
| C18-H32 | 1.090 |
| C18-H33 | 1.087 |
| C18-H34 | 1.087 |

| angle | value (degrees) |
| --- | --- |
| C1-C2-N3 | 124.0 |
| C2-N3-C4 | 121.4 |
| N3-C4-O5 | 122.4 |
| N3-C4-N6 | 115.0 |
| O5-C4-N6 | 122.6 |
| C4-N6-C7 | 123.5 |
| C4-N6-C17 | 117.9 |
| C7-N6-C17 | 113.3 |
| N6-C7-C8 | 103.2 |
| C7-C8-C9 | 111.7 |
| C7-C8-C13 | 101.5 |
| C9-C8-C13 | 115.8 |
| C8-C9-O10 | 126.6 |
| C8-C9-O11 | 110.2 |